## Electron affinities of radicals, calculated (gas phase, 298.15 K, machine-learned potential, ±2 kJ/mol)

radical,anion,electron affinity (kJ/mol)
N#C[CH]N=CCC1CC1,N#C[CH-]N=CCC1CC1,176
CC(=O)O[C](N)C(=O)OCBr,CC(=O)O[C-](N)C(=O)OCBr,193
[CH2]C(=O)OC(N)C(=O)OCBr,[CH2-]C(=O)OC(N)C(=O)OCBr,233